# Reaction energies, calculated (gas phase, 298.15 K, ±1.8 to 5 kJ/mol)

| reaction | heat of reaction (kJ/mol) |
| --- | --- |
| C=C(OC)C(C)C + water, O -> COC(C)(O)C(C)C | -61 |
| COC(C)(O)C(C)(C)Cl + hydrogen chloride, Cl -> COC(C)(O)C(C)C + chlorine, ClCl | 136 |
| CC(C)C(C)(O)OCCl + hydrogen chloride, Cl -> COC(C)(O)C(C)C + chlorine, ClCl | 132 |
| COC(C)=C(C)C + water, O -> COC(C)(O)C(C)C | -72 |
| ethane, CC + CCC(C)(O)OC -> COC(C)(O)C(C)C + methane, C | -14 |
| propane, CCC + COC(C)(C)O -> COC(C)(O)C(C)C + methane, C | -13 |
| CC(O)C(C)(O)C#N -> C=CC(C)(O)C#N + water, O | 66 |
| hydrogen cyanide, C#N + C=CC(C)(C)O -> C=CC(C)(O)C#N + methane, C | -21 |
| C=CC(C)(O)C(N)=O -> C=CC(C)(O)C#N + water, O | 92 |
| C=CC(=C)C#N + water, O -> C=CC(C)(O)C#N | -24 |
| CC(O)(C#N)CCO -> C=CC(C)(O)C#N + water, O | 53 |
| CCC(C)(O)C#N -> C=CC(C)(O)C#N + hydrogen, [H][H] | 133 |
| propene, C=CC + CC(O)C#N -> C=CC(C)(O)C#N + methane, C | -24 |
| CC(O)(C#N)C1CC=CCC1 -> C=CC(C)(O)C#N + 1,3-butadiene, C=CC=C | 170 |
| COc1cccc(S(=O)(=O)NC(Cl)OC)c1 + hydrogen chloride, Cl -> COCNS(=O)(=O)c1cccc(OC)c1 + chlorine, ClCl | 132 |
| COCNS(=O)(=O)c1cccc(OCCl)c1 + hydrogen chloride, Cl -> COCNS(=O)(=O)c1cccc(OC)c1 + chlorine, ClCl | 126 |
| COCNS(=O)(=O)c1cc(OC)ccc1Cl + hydrogen chloride, Cl -> COCNS(=O)(=O)c1cccc(OC)c1 + chlorine, ClCl | 112 |
| COCNS(=O)(=O)c1cc(Cl)cc(OC)c1 + hydrogen chloride, Cl -> COCNS(=O)(=O)c1cccc(OC)c1 + chlorine, ClCl | 119 |
| COCNS(=O)(=O)c1cc(OC)ccc1[N+](=O)[O-] + water, O -> COCNS(=O)(=O)c1cccc(OC)c1 + nitric acid, O[N+](=O)[O-] | 106 |
| COCNS(=O)(=O)c1cc(OC)cc([N+](=O)[O-])c1 + water, O -> COCNS(=O)(=O)c1cccc(OC)c1 + nitric acid, O[N+](=O)[O-] | 122 |
| CSC(OC(=O)O)(B(O)O)c1ncc(C)cc1C + formamide, NC=O -> CSC(OC(=O)O)(B(O)O)c1ncc(C)cc1C(N)=O + methane, C | -16 |
| COC(=O)OC(SC)(B(O)O)c1ncc(C)cc1C(N)=O + water, O -> CSC(OC(=O)O)(B(O)O)c1ncc(C)cc1C(N)=O + methanol, CO | 23 |
| CSC(OC(=O)O)(B(O)O)c1ncc(C)cc1C(=O)O + ammonia, N -> CSC(OC(=O)O)(B(O)O)c1ncc(C)cc1C(N)=O + water, O | -14 |
| CSC(OC(=O)O)(B(O)O)c1nc([N+](=O)[O-])c(C)cc1C(N)=O + water, O -> CSC(OC(=O)O)(B(O)O)c1ncc(C)cc1C(N)=O + nitric acid, O[N+](=O)[O-] | 111 |
| CSC(O)(B(O)O)c1ncc(C)cc1C(N)=O + O=C(O)O -> CSC(OC(=O)O)(B(O)O)c1ncc(C)cc1C(N)=O + water, O | 1 |
| Cc1cnc(C(OC(=O)O)(B(O)O)S(C)=O)c(C(N)=O)c1 + water, O -> CSC(OC(=O)O)(B(O)O)c1ncc(C)cc1C(N)=O + hydrogen peroxide, OO | 207 |
| CSC(OC(=O)O)(B(O)O)c1ncc(CCl)cc1C(N)=O + hydrogen chloride, Cl -> CSC(OC(=O)O)(B(O)O)c1ncc(C)cc1C(N)=O + chlorine, ClCl | 120 |
| CSC(OC(=O)O)(B(O)O)c1ncc(C)c(Cl)c1C(N)=O + hydrogen chloride, Cl -> CSC(OC(=O)O)(B(O)O)c1ncc(C)cc1C(N)=O + chlorine, ClCl | 125 |
| CCC1=NNCC1 + methanol, CO -> OCCC1=NNCC1 + methane, C | -34 |
| C=CC1=NNCC1 + water, O -> OCCC1=NNCC1 | -31 |
| CC1=NNCC1 + ethanol, CCO -> OCCC1=NNCC1 + methane, C | -21 |
| OCC(Cl)C1=NNCC1 + hydrogen chloride, Cl -> OCCC1=NNCC1 + chlorine, ClCl | 125 |
| OC(Cl)CC1=NNCC1 + hydrogen chloride, Cl -> OCCC1=NNCC1 + chlorine, ClCl | 144 |
| O=CCC1=NNCC1 + hydrogen, [H][H] -> OCCC1=NNCC1 | -82 |
| OCCC1CCNN1 -> OCCC1=NNCC1 + hydrogen, [H][H] | 46 |
| O=C(OC(F)(F)F)C(Cl)CC(O)OC(F)(F)F -> O=C(C=CC(O)OC(F)(F)F)OC(F)(F)F + hydrogen chloride, Cl | 53 |
| O=C(OC(F)(F)F)C(Br)CC(O)OC(F)(F)F -> O=C(C=CC(O)OC(F)(F)F)OC(F)(F)F + hydrogen bromide, Br | 64 |
| O=C(CC(Br)C(O)OC(F)(F)F)OC(F)(F)F -> O=C(C=CC(O)OC(F)(F)F)OC(F)(F)F + hydrogen bromide, Br | 71 |
| O=C(OC(F)(F)F)C(O)CC(O)OC(F)(F)F -> O=C(C=CC(O)OC(F)(F)F)OC(F)(F)F + water, O | 53 |
| O=C(CC(O)C(O)OC(F)(F)F)OC(F)(F)F -> O=C(C=CC(O)OC(F)(F)F)OC(F)(F)F + water, O | 56 |
| O=C(OC(F)(F)F)C1CC=CCC1C(O)OC(F)(F)F -> O=C(C=CC(O)OC(F)(F)F)OC(F)(F)F + 1,3-butadiene, C=CC=C | 177 |
| O=C(O)C=CC(O)OC(F)(F)F + OC(F)(F)F -> O=C(C=CC(O)OC(F)(F)F)OC(F)(F)F + water, O | 30 |
| O=C(OC(F)(F)F)C(Br)C(Br)C(O)OC(F)(F)F -> O=C(C=CC(O)OC(F)(F)F)OC(F)(F)F + bromine, BrBr | 92 |
| NC(Cl)N=CCO + hydrogen chloride, Cl -> NCN=CCO + chlorine, ClCl | 139 |
| C=NCN + ethanol, CCO -> NCN=CCO + methane, C | -41 |
| NCN=CC(O)Cl + hydrogen chloride, Cl -> NCN=CCO + chlorine, ClCl | 136 |
| NCNCCO -> NCN=CCO + hydrogen, [H][H] | 86 |
| CC=NCN + methanol, CO -> NCN=CCO + methane, C | -28 |
| NCN=CC=O + hydrogen, [H][H] -> NCN=CCO | -85 |
| CNC(=O)COC(=O)CON=O + water, O -> O=NOCC(=O)OCC(=O)O + methylamine, CN | 33 |
| COC(=O)CON=O + carbon dioxide, O=C=O -> O=NOCC(=O)OCC(=O)O | 33 |
| O=C(O)CO + O=NOCC(=O)O -> O=NOCC(=O)OCC(=O)O + water, O | -6 |
| O=NOC(Cl)C(=O)OCC(=O)O + hydrogen chloride, Cl -> O=NOCC(=O)OCC(=O)O + chlorine, ClCl | 105 |
| O=NOCC(=O)OC(Cl)C(=O)O + hydrogen chloride, Cl -> O=NOCC(=O)OCC(=O)O + chlorine, ClCl | 100 |
| COC(=O)COC(=O)CON=O + water, O -> O=NOCC(=O)OCC(=O)O + methanol, CO | 18 |
| O=C(O)COC(=O)CO + O=NO -> O=NOCC(=O)OCC(=O)O + water, O | -7 |
| CC(=O)OCC(=O)O + methyl nitrite, CON=O -> O=NOCC(=O)OCC(=O)O + methane, C | -4 |